Computed reaction energies (isolated molecules, 298.15 K, ±0.8 kcal/mol)

reaction: type | ΔH (kcal/mol) | ΔG (kcal/mol)
- CCOCC1CCCC1C(=O)O + CN (methylamine) → CCOCC1CCCC1C(=O)NC + O (water): condensation of the acid with methylamine | -8.0 | -7.7
- CCC(CCC(C)=O)(OC)OC + CO (methanol) → CCC(CCC(C)(O)OC)(OC)OC: addition of methanol to the carbonyl group | -5.5 | 7.4
- COP(OC)OCC(=O)O → COP(OC)OC (trimethyl phosphite) + O=C=O (carbon dioxide): loss of carbon dioxide | -6.5 | -18.1
- COC(O)(CC(C)=O)c1ccc(C)cc1 + O[N+](=O)[O-] (nitric acid) → COC(O)(CC(C)=O)c1ccc(C)cc1[N+](=O)[O-] + O (water): nitration of the aromatic ring with nitric acid | -26.9 | -24.8